Proton affinities, calculated (gas phase, 298.15 K, ±0.02 eV)

**CC1CC(=O)N(c2ccccc2)C1**

ion formed	atom	proton affinity (eV)
CC1CC(=[OH+])N(c2ccccc2)C1	O	9.515

**CN=C(COC)C[Si](C)(C)C**

ion formed	atom	proton affinity (eV)
C[NH+]=C(COC)C[Si](C)(C)C	N	10.548

**CN(c1ncno1)c1ncccc1O**

ion formed	atom	proton affinity (eV)
CN(c1ncno1)c1[nH+]cccc1O	N	9.603
CN(c1[nH+]cno1)c1ncccc1O	N	9.460
CN(c1nc[nH+]o1)c1ncccc1O	N	9.027
C[NH+](c1ncno1)c1ncccc1O	N	8.581